## Isomers (computed, gas phase, 298.15 K, ±0.3 kcal/mol)

### C12H20N5O4PS

isomer,enthalpy above the lowest of these (kcal/mol)
CC[P@](C)[C@]1(CC)O[C@H](/N=N\c2ncn[nH]2)[C@H](C(=O)OCO)S1,8.2
CC[P@](C)[C@]1(CC)O[C@@H](/N=N\c2ncn[nH]2)[C@H](C(=O)OCO)S1,6.7
CC[P@](C)[C@]1(CC)O[C@@H](/N=N/c2ncn[nH]2)[C@H](C(=O)OCO)S1,0.1
CC[P@](C)[C@]1(CC)O[C@H](/N=N/c2ncn[nH]2)[C@H](C(=O)OCO)S1,0.0

### C10H11NO3

isomer,enthalpy above the lowest of these (kcal/mol)
CC(=O)O/C=N\COc1ccccc1,1.5
CC(=O)O/C=N/COc1ccccc1,0.0